**Bond lengths and angles (calculated, isolated molecules, atoms numbered as in the SMILES, hydrogens last)**

C#CCC(=O)Nc1cccc(NC(C)=O)c1:

bond: length (Å)
- C1#C2: 1.205
- C2-C3: 1.458
- C3-C4: 1.530
- C4=O5: 1.216
- C4-N6: 1.357
- N6-C7: 1.406
- C7:C8: 1.397
- C8:C9: 1.384
- C9:C10: 1.392
- C10:C11: 1.393
- C11-N12: 1.405
- N12-C13: 1.370
- C13-C14: 1.511
- C13=O15: 1.215
- C11:C16: 1.398
- C16:C7: 1.388

angle: value (degrees)
- C1-C2-C3: 177.7
- C2-C3-C4: 116.3
- C3-C4-O5: 119.2
- C3-C4-N6: 115.3
- O5-C4-N6: 125.5
- C4-N6-C7: 128.3
- N6-C7-C8: 117.1
- N6-C7-C16: 122.9
- C8-C7-C16: 120.0
- C7-C8-C9: 119.4
- C8-C9-C10: 121.6
- C9-C10-C11: 118.4
- C10-C11-N12: 123.4
- C10-C11-C16: 120.9

C#CCC(=O)Nc1cccc(S(C)(=O)=O)c1:

bond: length (Å)
- C1#C2: 1.205
- C2-C3: 1.458
- C3-C4: 1.529
- C4=O5: 1.214
- C4-N6: 1.361
- N6-C7: 1.402
- C7:C8: 1.397
- C8:C9: 1.392
- C9:C10: 1.388
- C10:C11: 1.391
- C11-S12: 1.765
- S12-C13: 1.767
- S12=O14: 1.434
- S12=O15: 1.432
- C11:C16: 1.385
- C16:C7: 1.396

angle: value (degrees)
- C1-C2-C3: 177.4
- C2-C3-C4: 116.2
- C3-C4-O5: 119.6
- C3-C4-N6: 115.1
- O5-C4-N6: 125.3
- C4-N6-C7: 128.1
- N6-C7-C8: 123.5
- N6-C7-C16: 116.8
- C8-C7-C16: 119.7
- C7-C8-C9: 119.6
- C8-C9-C10: 121.4
- C9-C10-C11: 118.2
- C10-C11-S12: 119.6
- C10-C11-C16: 121.7

C#Cc1cccc(NC(=O)CC(C)C)c1:

bond: length (Å)
- C1#C2: 1.207
- C2-C3: 1.431
- C3:C4: 1.398
- C4:C5: 1.386
- C5:C6: 1.392
- C6:C7: 1.396
- C7-N8: 1.405
- N8-C9: 1.370
- C9=O10: 1.216
- C9-C11: 1.514
- C11-C12: 1.529
- C12-C13: 1.522
- C12-C14: 1.523
- C7:C15: 1.395
- C15:C3: 1.393

angle: value (degrees)
- C1-C2-C3: 179.9
- C2-C3-C4: 120.6
- C2-C3-C15: 119.9
- C4-C3-C15: 119.6
- C3-C4-C5: 119.3
- C4-C5-C6: 121.6
- C5-C6-C7: 119.0
- C6-C7-N8: 123.4
- C6-C7-C15: 119.8
- N8-C7-C15: 116.8
- C7-N8-C9: 128.7
- N8-C9-O10: 123.8
- N8-C9-C11: 114.6
- O10-C9-C11: 121.6

C#Cc1cccc(NC(=O)CC)c1:

bond: length (Å)
- C1#C2: 1.207
- C2-C3: 1.431
- C3:C4: 1.398
- C4:C5: 1.386
- C5:C6: 1.391
- C6:C7: 1.396
- C7-N8: 1.404
- N8-C9: 1.372
- C9=O10: 1.214
- C9-C11: 1.518
- C11-C12: 1.517
- C7:C13: 1.395
- C13:C3: 1.393

angle: value (degrees)
- C1-C2-C3: 179.8
- C2-C3-C4: 120.5
- C2-C3-C13: 119.9
- C4-C3-C13: 119.6
- C3-C4-C5: 119.3
- C4-C5-C6: 121.6
- C5-C6-C7: 119.1
- C6-C7-N8: 123.4
- C6-C7-C13: 119.8
- N8-C7-C13: 116.8
- C7-N8-C9: 129.0
- N8-C9-O10: 123.9
- N8-C9-C11: 113.1
- O10-C9-C11: 123.0

C#Cc1cccc(NC(=O)CC2CC2)c1:

bond: length (Å)
- C1#C2: 1.207
- C2-C3: 1.431
- C3:C4: 1.398
- C4:C5: 1.386
- C5:C6: 1.392
- C6:C7: 1.396
- C7-N8: 1.403
- N8-C9: 1.367
- C9=O10: 1.216
- C9-C11: 1.521
- C11-C12: 1.505
- C12-C13: 1.511
- C13-C14: 1.503
- C7:C15: 1.395
- C15:C3: 1.393
- C14-C12: 1.499

angle: value (degrees)
- C1-C2-C3: 179.9
- C2-C3-C4: 120.5
- C2-C3-C15: 119.9
- C4-C3-C15: 119.6
- C3-C4-C5: 119.3
- C4-C5-C6: 121.6
- C5-C6-C7: 119.0
- C6-C7-N8: 123.6
- C6-C7-C15: 119.8
- N8-C7-C15: 116.7
- C7-N8-C9: 128.7
- N8-C9-O10: 124.4
- N8-C9-C11: 114.4
- O10-C9-C11: 121.2

C#Cc1cccc(NC(=O)CC=O)c1:

bond: length (Å)
- C1#C2: 1.207
- C2-C3: 1.431
- C3:C4: 1.399
- C4:C5: 1.386
- C5:C6: 1.392
- C6:C7: 1.395
- C7-N8: 1.405
- N8-C9: 1.356
- C9=O10: 1.217
- C9-C11: 1.524
- C11-C12: 1.502
- C12=O13: 1.210
- C7:C14: 1.395
- C14:C3: 1.393

angle: value (degrees)
- C1-C2-C3: 179.9
- C2-C3-C4: 120.5
- C2-C3-C14: 119.9
- C4-C3-C14: 119.6
- C3-C4-C5: 119.4
- C4-C5-C6: 121.5
- C5-C6-C7: 119.0
- C6-C7-N8: 123.8
- C6-C7-C14: 119.9
- N8-C7-C14: 116.3
- C7-N8-C9: 128.0
- N8-C9-O10: 125.6
- N8-C9-C11: 115.9
- O10-C9-C11: 118.5